**Calculated reaction thermochemistry (isolated molecules, 298.15 K, from a machine-learned potential, ±0.8 kcal/mol)**

reaction                                                                                                          type                                                            reaction enthalpy (kcal/mol)
C=Cc1cccc2cc(C(C)Cl)[nH]c12 + Cl (hydrogen chloride) -> C=Cc1cccc2cc(CC)[nH]c12 + ClCl (chlorine)                 reverse of the chlorination of a saturated carbon               30.3
C=Cc1cc(Cl)cc2cc(CC)[nH]c12 + Cl (hydrogen chloride) -> C=Cc1cccc2cc(CC)[nH]c12 + ClCl (chlorine)                 reverse of the chlorination of the aromatic ring                29.4
C=Cc1ccc(Cl)c2cc(CN)[nH]c12 + Cl (hydrogen chloride) -> C=Cc1cccc2cc(CN)[nH]c12 + ClCl (chlorine)                 reverse of the chlorination of the aromatic ring                30.6
NCc1cc2cccc(C(Br)CBr)c2[nH]1 -> C=Cc1cccc2cc(CN)[nH]c12 + BrBr (bromine)                                          reverse of the addition of bromine to the C=C bond              27.6
C=Cc1cccc2cc(C)[nH]c12 + CO (methanol) -> C=Cc1cccc2cc(CO)[nH]c12 + C (methane)                                   reverse of the exchange of groups with methane                  -5.0
OCc1cc2cccc(CCCl)c2[nH]1 -> C=Cc1cccc2cc(CO)[nH]c12 + Cl (hydrogen chloride)                                      reverse of the addition of hydrogen chloride to the C=C bond    13.6
Clc1cc2cccc(C3CC=CCC3)c2[nH]1 -> C=Cc1cccc2cc(Cl)[nH]c12 + C=CC=C (1,3-butadiene)                                 reverse of the Diels-Alder reaction with 1,3-butadiene          37.4
C=Cc1ccc(Cl)c2cc(Cl)[nH]c12 + Cl (hydrogen chloride) -> C=Cc1cccc2cc(Cl)[nH]c12 + ClCl (chlorine)                 reverse of the chlorination of the aromatic ring                29.9
CN(C)c1cc2cccc(CCBr)c2[nH]1 -> C=Cc1cccc2cc(N(C)C)[nH]c12 + Br (hydrogen bromide)                                 reverse of the addition of hydrogen bromide to the C=C bond     15.6
C=Cc1cc([N+](=O)[O-])cc2cc(N(C)C)[nH]c12 + O (water) -> C=Cc1cccc2cc(N(C)C)[nH]c12 + O[N+](=O)[O-] (nitric acid)  reverse of the nitration of the aromatic ring with nitric acid  33.0
Nc1cc2cccc(C3CC=CCC3)c2[nH]1 -> C=Cc1cccc2cc(N)[nH]c12 + C=CC=C (1,3-butadiene)                                   reverse of the Diels-Alder reaction with 1,3-butadiene          37.0
CCc1cccc2cc(N)[nH]c12 -> C=Cc1cccc2cc(N)[nH]c12 + [H][H] (hydrogen)                                               reverse of the hydrogenation of the C=C bond                    28.4
C=Cc1ccc([N+](=O)[O-])c2cc(O)[nH]c12 + O (water) -> C=Cc1cccc2cc(O)[nH]c12 + O[N+](=O)[O-] (nitric acid)          reverse of the nitration of the aromatic ring with nitric acid  32.4
Oc1cc2cccc(CCCl)c2[nH]1 -> C=Cc1cccc2cc(O)[nH]c12 + Cl (hydrogen chloride)                                        reverse of the addition of hydrogen chloride to the C=C bond    13.4
CC(=O)Oc1cc2cccc(C(C)Br)c2[nH]1 -> C=Cc1cccc2cc(OC(C)=O)[nH]c12 + Br (hydrogen bromide)                           reverse of the addition of hydrogen bromide to the C=C bond     17.5
CC(=O)Oc1cc2cccc(C3CC=CCC3)c2[nH]1 -> C=Cc1cccc2cc(OC(C)=O)[nH]c12 + C=CC=C (1,3-butadiene)                       reverse of the Diels-Alder reaction with 1,3-butadiene          37.2